Distorted molecules: calculated positions (bohr) and forces (hartree/bohr, ±0.00018); atoms in the order of the SMILES, hydrogens last

## COC/C=C\Cc1ccccc1

Energy above the relaxed shape: 0.0191 hartree

atom x y z Fx Fy Fz
C1 3.114 -0.620 -5.372 0.0002 0.0000 0.0013
O2 0.994 -0.324 -6.958 -0.0061 0.0015 -0.0013
C3 -1.163 0.519 -5.611 -0.0416 0.0107 -0.0454
C4 -2.165 -1.466 -3.859 -0.0018 0.0006 -0.0047
C5 -2.753 -1.205 -1.418 0.0003 0.0008 0.0001
C6 -2.526 1.138 0.166 -0.0007 -0.0001 0.0004
C7 -0.942 0.698 2.500 0.0004 0.0000 -0.0005
C8 1.556 -0.119 2.269 0.0002 0.0000 0.0000
C9 3.043 -0.507 4.397 -0.0003 0.0002 0.0004
C10 2.047 -0.094 6.797 -0.0002 -0.0001 -0.0004
C11 -0.441 0.705 7.047 0.0005 0.0001 0.0001
C12 -1.922 1.098 4.908 -0.0004 -0.0001 0.0001
H13 3.558 1.148 -4.391 0.0001 0.0000 0.0000
H14 4.696 -1.140 -6.572 -0.0003 0.0001 -0.0002
H15 2.814 -2.102 -3.964 0.0000 0.0002 -0.0001
H16 -2.847 1.035 -7.344 0.0513 -0.0153 0.0530
H17 -0.720 2.272 -4.607 -0.0024 0.0008 -0.0030
H18 -2.434 -3.301 -4.733 0.0002 0.0003 0.0002
H19 -3.476 -2.848 -0.428 0.0004 0.0000 0.0000
H20 -4.410 1.745 0.751 0.0002 0.0000 -0.0001
H21 -1.723 2.686 -0.930 0.0000 0.0001 0.0000
H22 2.331 -0.456 0.406 -0.0001 0.0001 0.0001
H23 4.975 -1.133 4.186 0.0002 -0.0001 0.0000
H24 3.202 -0.397 8.454 0.0000 0.0000 0.0000
H25 -1.231 1.027 8.903 -0.0001 -0.0001 0.0000
H26 -3.859 1.722 5.114 0.0001 0.0001 0.0000

## COC[C@H]([SiH3])C=O

Energy above the relaxed shape: 0.0116 hartree

atom x y z Fx Fy Fz
C1 4.268 -1.075 2.339 0.0017 0.0210 0.0024
O2 1.989 0.274 1.804 0.0136 -0.0109 -0.0102
C3 1.305 -0.197 -0.726 0.0016 0.0194 -0.0328
C4 -1.153 1.219 -1.232 -0.0190 0.0000 0.0074
Si5 -3.392 0.549 1.484 -0.0188 -0.0389 -0.0187
C6 -2.471 0.607 -3.684 0.0514 -0.0276 0.0172
O7 -1.826 -1.144 -5.009 -0.0017 -0.0056 -0.0027
H8 3.998 -3.053 2.044 -0.0020 -0.0154 -0.0017
H9 4.696 -0.700 4.297 0.0018 -0.0011 0.0047
H10 5.880 -0.429 1.174 -0.0094 -0.0002 0.0020
H11 2.721 0.585 -2.126 -0.0051 -0.0096 0.0177
H12 1.095 -2.222 -1.185 -0.0011 0.0059 0.0068
H13 -0.994 3.279 -1.113 0.0081 0.0001 -0.0030
H14 -6.071 1.011 0.575 0.0113 0.0022 0.0050
H15 -2.865 1.921 3.727 0.0037 0.0122 0.0155
H16 -3.261 -2.315 1.960 0.0000 0.0188 -0.0010
H17 -3.906 1.792 -4.289 -0.0361 0.0297 -0.0087